# Calculated vibrations (isolated molecules, harmonic)

## C(=N\c1cc2nccnc2cn1)/c1ccccc1, C14H10N4

Vibrational wavenumbers, cm⁻¹: 17, 41, 62, 90, 156, 181, 190, 242, 259, 325, 382, 411, 431, 480, 496, 502, 517, 568, 574, 617, 627, 662, 701, 729, 774, 794, 801, 822, 863, 875, 888, 914, 940, 942, 961, 970, 995, 996, 1010, 1017, 1022, 1036, 1046, 1098, 1152, 1173, 1180, 1190, 1236, 1253, 1291, 1330, 1336, 1350, 1363, 1386, 1399, 1461, 1474, 1485, 1495, 1532, 1605, 1611, 1623, 1640, 1652, 1670, 3088, 3167, 3168, 3175, 3184, 3185, 3196, 3207, 3212, 3224
Zero-point energy: 561 kJ/mol
Entropy at 298.15 K (vibrations below 60 cm^-1 counted as 60): 484.1 J/(mol K)
Rotational constants (GHz): 1.903, 0.156, 0.144

## CCC(CO)CO, C5H12O2

Vibrational wavenumbers, cm⁻¹: 79, 108, 164, 222, 242, 268, 286, 340, 374, 495, 539, 682, 762, 828, 922, 948, 982, 1023, 1044, 1078, 1112, 1164, 1174, 1219, 1246, 1265, 1302, 1338, 1365, 1390, 1414, 1418, 1452, 1460, 1495, 1506, 1511, 1522, 1533, 2990, 3004, 3018, 3034, 3036, 3054, 3093, 3097, 3112, 3123, 3790, 3866
Zero-point energy: 452 kJ/mol
Entropy at 298.15 K (vibrations below 60 cm^-1 counted as 60): 374.5 J/(mol K)
Rotational constants (GHz): 3.277, 2.037, 1.600

## CS(=O)(=O)C[C@@H]1CC[C@@H](OC(F)(F)F)CN[C@@H]1CO, C10H18F3NO4S

Vibrational wavenumbers, cm⁻¹: 22, 27, 35, 47, 60, 94, 101, 129, 158, 190, 200, 210, 230, 266, 270, 282, 308, 327, 337, 366, 376, 411, 430, 460, 468, 490, 505, 519, 546, 574, 632, 657, 680, 703, 734, 773, 783, 810, 837, 872, 892, 905, 920, 964, 979, 985, 998, 1037, 1055, 1071, 1090, 1108, 1117, 1138, 1163, 1174, 1183, 1194, 1198, 1216, 1241, 1270, 1276, 1280, 1316, 1330, 1334, 1342, 1353, 1356, 1369, 1371, 1374, 1390, 1406, 1408, 1428, 1435, 1443, 1455, 1463, 1464, 1491, 1497, 1502, 1512, 1528, 2935, 2990, 3007, 3031, 3039, 3050, 3062, 3075, 3081, 3098, 3108, 3111, 3118, 3128, 3167, 3176, 3543, 3789
Zero-point energy: 786 kJ/mol
Entropy at 298.15 K (vibrations below 60 cm^-1 counted as 60): 595.9 J/(mol K)
Rotational constants (GHz): 0.580, 0.160, 0.139

## CS(=O)(=O)C[C@@H]1CC[C@H](OC(F)(F)F)CN[C@@H]1CO, C10H18F3NO4S

Vibrational wavenumbers, cm⁻¹: 23, 30, 36, 57, 82, 98, 127, 160, 175, 194, 201, 210, 221, 230, 264, 303, 323, 331, 362, 369, 403, 419, 442, 453, 496, 513, 526, 567, 580, 589, 633, 655, 694, 705, 737, 770, 786, 814, 837, 881, 892, 923, 939, 961, 977, 982, 985, 995, 1022, 1065, 1070, 1100, 1116, 1140, 1146, 1168, 1173, 1191, 1205, 1234, 1238, 1267, 1277, 1295, 1309, 1335, 1340, 1345, 1354, 1358, 1365, 1386, 1393, 1400, 1414, 1418, 1422, 1432, 1435, 1451, 1463, 1465, 1487, 1494, 1499, 1500, 1504, 2939, 2975, 3031, 3037, 3045, 3049, 3055, 3062, 3078, 3085, 3092, 3100, 3105, 3124, 3168, 3177, 3563, 3746
Zero-point energy: 787 kJ/mol
Entropy at 298.15 K (vibrations below 60 cm^-1 counted as 60): 585.4 J/(mol K)
Rotational constants (GHz): 0.706, 0.154, 0.143

## C=C(C)C(=O)C1CC1, C7H10O

Vibrational wavenumbers, cm⁻¹: 13, 52, 176, 207, 258, 316, 353, 386, 468, 592, 638, 752, 802, 811, 837, 898, 912, 945, 951, 1015, 1057, 1071, 1096, 1099, 1119, 1125, 1216, 1232, 1324, 1416, 1437, 1455, 1460, 1480, 1498, 1500, 1681, 1714, 3051, 3121, 3140, 3153, 3155, 3159, 3224, 3246, 3254, 3260
Zero-point energy: 401 kJ/mol
Entropy at 298.15 K (vibrations below 60 cm^-1 counted as 60): 378.4 J/(mol K)
Rotational constants (GHz): 4.227, 1.382, 1.141

## C#C[C@@H]1CC[C@@H]2N[C@@H](C=O)N[C@]23CCCC[C@@H]13, C14H20N2O

Vibrational wavenumbers, cm⁻¹: 52, 82, 97, 119, 125, 147, 198, 218, 238, 252, 278, 321, 337, 359, 369, 429, 452, 469, 507, 513, 538, 565, 585, 645, 646, 653, 670, 724, 752, 786, 822, 829, 849, 861, 888, 922, 934, 946, 965, 980, 994, 1004, 1022, 1038, 1052, 1082, 1094, 1099, 1116, 1125, 1140, 1164, 1177, 1186, 1205, 1239, 1253, 1269, 1272, 1289, 1298, 1313, 1315, 1325, 1340, 1349, 1363, 1364, 1373, 1378, 1392, 1395, 1406, 1416, 1432, 1466, 1485, 1490, 1493, 1497, 1508, 1509, 1521, 1778, 2168, 2975, 2978, 3002, 3017, 3023, 3038, 3044, 3046, 3048, 3051, 3057, 3067, 3076, 3095, 3096, 3103, 3112, 3460, 3462, 3510
Zero-point energy: 853 kJ/mol
Entropy at 298.15 K (vibrations below 60 cm^-1 counted as 60): 501.3 J/(mol K)
Rotational constants (GHz): 0.636, 0.415, 0.344